Tautomeric equilibria (calculated, isolated molecules, 298.15 K, ±0.03 eV)

tautomer A: tautomer B | ΔH (A to B) (eV) | ΔG (A to B) (eV)
C#CCN=C(O)c1cccc(C(C)(C)C)c1: C#CCNC(=O)c1cccc(C(C)(C)C)c1 | -0.549 | -0.577
C#CCN=C(O)c1cccc(C(C)=O)c1: C#CCNC(=O)c1cccc(C(C)=O)c1 | -0.532 | -0.567
C#CCNC(=O)c1cccc(C(=C)O)c1: C#CCNC(=O)c1cccc(C(C)=O)c1 | -0.529 | -0.546
C#CCN=C(O)c1cccc(C(=C)O)c1: C#CCNC(=O)c1cccc(C(C)=O)c1 | -1.079 | -1.130
C#CCN=C(O)c1cccc(C)c1: C#CCNC(=O)c1cccc(C)c1 | -0.550 | -0.579